**Conformers of C#CNC(=O)c1cc(C#C)nc(N)c1C(F)(F)F (computed, isolated molecules, atoms numbered as in the SMILES, hydrogens last, ±0.004 eV)**

conformer	shape	relative energy (eV)
1	C2-N3-C4-O5 -176°; N3-C4-C6-C7 96°; N11-C12-N13-H23 157°; C12-C14-C15-F16 55°	0.000
2	C2-N3-C4-O5 176°; N3-C4-C6-C7 -92°; N11-C12-N13-H23 13°; C12-C14-C15-F16 -63°	0.004
3	C2-N3-C4-O5 4°; N3-C4-C6-C7 -117°; N11-C12-N13-H23 -13°; C12-C14-C15-F16 -31°	0.057
4	C2-N3-C4-O5 1°; N3-C4-C6-C7 -68°; N11-C12-N13-H23 160°; C12-C14-C15-F16 -77°	0.067